# Reaction thermochemistry, calculated (isolated molecules, 298.15 K, ±3 kJ/mol)

| reaction | reaction enthalpy (kJ/mol) |
| --- | --- |
| CC(=O)CC(C)S(C)(=O)=O + methylamine (CN) -> CN=C(C)CC(C)S(C)(=O)=O + water (O) | -1.9 |
| CC(=O)CC(C)S(C)(=O)=O + hydrogen ([H][H]) -> CC(O)CC(C)S(C)(=O)=O | -59.5 |
| CC(=O)CC(C)S(C)(=O)=O + methanol (CO) -> COC(C)(O)CC(C)S(C)(=O)=O | -28.1 |
| CC(=O)CC(C)S(C)(=O)=O + chlorine (ClCl) -> CC(=O)CC(C)(Cl)S(C)(=O)=O + hydrogen chloride (Cl) | -107.3 |
| CC(=O)CC(C)S(C)(=O)=O + hydroxylamine (NO) -> CC(CC(C)S(C)(=O)=O)=NO + water (O) | -41.9 |
| CC(=O)CC(C)S(C)(=O)=O + hydrogen cyanide (C#N) -> CC(CC(C)(O)C#N)S(C)(=O)=O | -46.9 |
| CC(=O)CC(C)S(C)(=O)=O + chlorine (ClCl) -> CC(=O)C(Cl)C(C)S(C)(=O)=O + hydrogen chloride (Cl) | -105.7 |
| CC(=O)CC(C)S(C)(=O)=O + methane (C) -> acetaldehyde (CC=O) + CCC(C)S(C)(=O)=O | 45.6 |
| CC(=O)CC(C)[N+](=O)[O-] + methane (C) -> acetone (CC(C)=O) + CC(C)[N+](=O)[O-] | 10.6 |
| CC(=O)CC(C)[N+](=O)[O-] + 3 hydrogen ([H][H]) -> CC(=O)CC(C)N + 2 water (O) | -433.7 |
| CC(=O)CC(C)[N+](=O)[O-] + chlorine (ClCl) -> CC(CC(=O)CCl)[N+](=O)[O-] + hydrogen chloride (Cl) | -104.6 |
| CC(=O)CC(C)[N+](=O)[O-] + methanol (CO) -> COC(C)(O)CC(C)[N+](=O)[O-] | -37.3 |
| CC(=O)CC(C)[N+](=O)[O-] + hydrogen ([H][H]) -> CC(O)CC(C)[N+](=O)[O-] | -60.3 |
| CC(=O)CC(C)[N+](=O)[O-] + hydrogen cyanide (C#N) -> CC(CC(C)(O)C#N)[N+](=O)[O-] | -35.6 |
| CC(=O)CC(C)[N+](=O)[O-] + methylamine (CN) -> CN=C(C)CC(C)[N+](=O)[O-] + water (O) | -0.7 |
| CC(=O)CC(C)[N+](=O)[O-] + hydroxylamine (NO) -> CC(CC(C)[N+](=O)[O-])=NO + water (O) | -43.9 |